Electron affinities of radicals, calculated (gas phase, 298.15 K, from a machine-learned potential, ±2 kJ/mol):

| radical | anion | electron affinity (kJ/mol) |
| --- | --- | --- |
| [O]N1CCOC(C=O)C1 | O=CC1CN([O-])CCO1 | 103 |
| CN(C)[C]1CC(N)OC1=O | CN(C)[C-]1CC(N)OC1=O | 118 |